Geometry, calculated (gas phase, Å, at the energy minimum)

**C=C[C@@H](N/C=C/S(C)(=O)=O)OC, C7H13NO3S**

Rotational constants (GHz): 1.970, 0.327, 0.303

25
C=C[C@@H](N/C=C/S(C)(=O)=O)OC
C -0.6405 -0.5298 -1.6818
C 2.6641 2.4934 2.1598
H 1.3485 0.8980 -0.6656
S -1.9962 -1.5640 -1.9694
C -0.4062 -0.1132 -0.4237
N 0.6183 0.6748 -0.0083
H 2.2457 -2.0359 2.2652
H -2.6896 -0.2045 -3.7642
H 1.2282 -1.7923 0.8330
O -1.5891 -2.6056 -2.8675
H -4.0022 -1.1976 -3.0780
C -3.1544 -0.5564 -2.8473
H 0.8114 3.0039 1.3034
C 1.4805 2.2147 1.6217
H -0.0012 -0.3240 -2.5281
O -2.5916 -1.8935 -0.7031
H 0.5556 -1.5207 2.4568
H -1.0997 -0.4155 0.3527
H 0.0283 0.6743 1.9435
H 3.3288 1.7051 2.4781
O 1.9241 -0.0956 1.8211
H -3.4579 0.2723 -2.2148
C 1.4525 -1.4313 1.8378
C 0.9631 0.8259 1.3874
H 2.9798 3.5176 2.2914

**C=C[C@@H](N/C=C/S(C)(=O)=O)S(C)(=O)=O, C7H13NO4S2**

Rotational constants (GHz): 1.177, 0.244, 0.227

27
C=C[C@@H](N/C=C/S(C)(=O)=O)S(C)(=O)=O
C -1.8410 -1.5389 1.2116
S -0.5293 -2.0773 -2.2445
H -0.6201 3.0878 2.7493
H 1.5117 -1.0648 -2.8460
H 0.1174 -0.4054 -3.7713
H 2.0115 -0.0206 1.0178
H 0.8848 3.6621 3.5144
C 1.0544 0.1392 0.5379
O 2.6160 2.0976 1.8624
H -2.7482 -1.7623 1.7520
H 0.7645 -2.0252 -4.1538
H 1.0063 -1.8198 -0.0543
C 0.4614 1.3394 0.6707
H -0.4939 1.6130 0.2486
H -0.9073 -1.5854 1.7544
C -1.8830 -1.2112 -0.0760
H 0.4572 1.9266 3.5921
C 0.5868 -1.2969 -3.3660
C 0.4066 2.8332 2.9972
O -1.8155 -2.1711 -2.8642
S 1.3182 2.5966 1.5014
O 0.1133 -3.2430 -1.7073
H -2.8199 -1.1679 -0.6147
N 0.5936 -0.9119 -0.1919
H -0.7811 0.0869 -1.3732
C -0.6586 -0.8852 -0.8860
O 1.1943 3.8047 0.7395